## Conformers (calculated, isolated molecules, atoms numbered as in the SMILES, hydrogens last, machine-learned potential, ±0.4 kJ/mol)

### C#C/C(C[C@H]1CO1)=N/C

conformer,shape,ΔE (kJ/mol)
1,C2-C3-C4-C5 -79°; C3-C4-C5-C6 -147°,0.0
2,C2-C3-C4-C5 -80°; C3-C4-C5-C6 91°,1.4
3,C2-C3-C4-C5 -87°; C3-C4-C5-C6 92°,2.5
4,C2-C3-C4-C5 70°; C3-C4-C5-C6 97°,2.8
5,C2-C3-C4-C5 85°; C3-C4-C5-C6 -150°,7.4

### C#CCN(C=O)CCC=C

conformer,shape,ΔE (kJ/mol)
1,C2-C3-N4-C5 -133°; C3-N4-C5-O6 2°; C3-N4-C7-C8 60°; N4-C7-C8-C9 57°; C7-C8-C9-C10 -121°,0.0
2,C2-C3-N4-C5 -114°; C3-N4-C5-O6 -180°; C3-N4-C7-C8 101°; N4-C7-C8-C9 -62°; C7-C8-C9-C10 112°,1.2
3,C2-C3-N4-C5 -131°; C3-N4-C5-O6 1°; C3-N4-C7-C8 64°; N4-C7-C8-C9 59°; C7-C8-C9-C10 115°,1.5
4,C2-C3-N4-C5 128°; C3-N4-C5-O6 0°; C3-N4-C7-C8 -67°; N4-C7-C8-C9 178°; C7-C8-C9-C10 115°,2.7
5,C2-C3-N4-C5 -95°; C3-N4-C5-O6 0°; C3-N4-C7-C8 -72°; N4-C7-C8-C9 -58°; C7-C8-C9-C10 -112°,3.2

### C[C@H](CN)Cc1ccc(C(F)(F)F)cc1

conformer,shape,ΔE (kJ/mol)
1,C1-C2-C3-N4 -64°; C2-C3-N4-H22 -170°; C1-C2-C5-C6 -176°; C2-C5-C6-C7 -98°; C8-C9-C10-F11 -30°,0.0
2,C1-C2-C3-N4 179°; C2-C3-N4-H22 -65°; C1-C2-C5-C6 63°; C2-C5-C6-C7 -92°; C8-C9-C10-F11 -30°,0.1
3,C1-C2-C3-N4 173°; C2-C3-N4-H22 -73°; C1-C2-C5-C6 -65°; C2-C5-C6-C7 -72°; C8-C9-C10-F11 -32°,1.5
4,C1-C2-C3-N4 62°; C2-C3-N4-H22 -76°; C1-C2-C5-C6 -175°; C2-C5-C6-C7 -110°; C8-C9-C10-F11 30°,3.8
5,C1-C2-C3-N4 62°; C2-C3-N4-H22 -74°; C1-C2-C5-C6 -63°; C2-C5-C6-C7 -70°; C8-C9-C10-F11 153°,3.9

### CC(C)[C@H]1CCC[C@H](C(F)(F)F)C1

conformer,shape,ΔE (kJ/mol)
1,C1-C2-C4-C5 58°; C7-C8-C9-F10 -63°; C2 on C4 axial; C9 on C8 equatorial,0.0
2,C1-C2-C4-C5 58°; C7-C8-C9-F10 175°; C2 on C4 equatorial; C9 on C8 axial,4.3
3,C1-C2-C4-C5 -57°; C7-C8-C9-F10 58°; C2 on C4 equatorial; C9 on C8 axial,5.0
4,C1-C2-C4-C5 158°; C7-C8-C9-F10 -62°; C2 on C4 axial; C9 on C8 equatorial,14.3
5,C1-C2-C4-C5 -53°; C7-C8-C9-F10 59°; C2 on C4 axial; C9 on C8 equatorial,14.8

### ClCCSSCCl

conformer,shape,ΔE (kJ/mol)
1,Cl1-C2-C3-S4 -180°; C2-C3-S4-S5 -68°; C3-S4-S5-C6 -90°; S4-S5-C6-Cl7 76°,0.0
2,Cl1-C2-C3-S4 -175°; C2-C3-S4-S5 -80°; C3-S4-S5-C6 104°; S4-S5-C6-Cl7 -86°,4.1
3,Cl1-C2-C3-S4 -179°; C2-C3-S4-S5 70°; C3-S4-S5-C6 87°; S4-S5-C6-Cl7 69°,4.9
4,Cl1-C2-C3-S4 63°; C2-C3-S4-S5 117°; C3-S4-S5-C6 -89°; S4-S5-C6-Cl7 76°,6.1
5,Cl1-C2-C3-S4 176°; C2-C3-S4-S5 69°; C3-S4-S5-C6 -96°; S4-S5-C6-Cl7 -67°,7.3

### C#CC/C=N/OC(=O)CC(F)(F)F

conformer,shape,ΔE (kJ/mol)
1,C2-C3-C4-N5 125°; C4-N5-O6-C7 -176°; N5-O6-C7-O8 -1°; O6-C7-C9-C10 -74°; C7-C9-C10-F11 68°,0.0
2,C2-C3-C4-N5 -121°; C4-N5-O6-C7 -177°; N5-O6-C7-O8 -179°; O6-C7-C9-C10 180°; C7-C9-C10-F11 -180°,0.3
3,C2-C3-C4-N5 -126°; C4-N5-O6-C7 -175°; N5-O6-C7-O8 2°; O6-C7-C9-C10 -174°; C7-C9-C10-F11 179°,0.3
4,C2-C3-C4-N5 -126°; C4-N5-O6-C7 -174°; N5-O6-C7-O8 -1°; O6-C7-C9-C10 -74°; C7-C9-C10-F11 69°,0.5
5,C2-C3-C4-N5 -125°; C4-N5-O6-C7 -170°; N5-O6-C7-O8 0°; O6-C7-C9-C10 -54°; C7-C9-C10-F11 -166°,0.7